**Isomers, computed (isolated molecules, 298.15 K, machine-learned potential, ±0.2 kcal/mol)**

**C6H13NO2Si**

isomer,relative enthalpy (kcal/mol)
C/C(=C/[Si](C)(C)C)[N+](=O)[O-],0.0
C/C(=C\[Si](C)(C)C)[N+](=O)[O-],0.4

**C6H11BO3S**

isomer,relative enthalpy (kcal/mol)
OB(O)[C@H]1OC[C@@H]2SCC[C@@H]21,0.0
OB(O)[C@H]1OC[C@H]2SCC[C@H]21,0.6
OB(O)[C@H]1OC[C@H]2SCC[C@@H]21,9.7
OB(O)[C@H]1OC[C@@H]2SCC[C@H]21,10.7

**C13H17NO3S**

isomer,relative enthalpy (kcal/mol)
CS(=O)(=O)[C@H]1CC[C@H](C(=O)c2ccccc2)NC1,0.0
CS(=O)(=O)[C@H]1CC[C@@H](C(=O)c2ccccc2)NC1,1.3

**C6H4O2**

isomer,relative enthalpy (kcal/mol)
O=C=Cc1ccco1,0.0
C#Cc1cocc1O,25.2
C#CCC(=C=O)C=O,29.7
C#CC#CCC(=O)O,29.8